Dissociation curves, computed (isolated molecules, molecules kept rigid in the shapes that they have in contact, zero with the same shapes far apart, ±0.4 kJ/mol)

C#C[Si](C)(C)C and fluoroform, FC(F)F, Si···F:

distance (Å): energy (kJ/mol)
3.41: -8
3.61: -13
3.81: -14
4.01: -13
4.21: -12
4.51: -9
4.81: -7
5.31: -4
5.81: -3
6.81: -1
7.81: -1
9.81: 0

hydrogen cyanide, C#N and hydrogen peroxide, OO, N···H:

1.61: -6
1.81: -18
2.01: -21
2.21: -20
2.41: -17
2.71: -13
3.01: -10
3.51: -6
4.01: -4
5.01: -2
6.01: -1
8.01: -1

CCOC(C)=N and acetonitrile, CC#N, C···C:

2.93: -12
3.13: -22
3.33: -24
3.53: -23
3.73: -20
4.03: -16
4.33: -12
4.83: -8
5.33: -5
6.33: -2
7.33: -1
9.33: -1

CP(C)C=C=O and uracil, O=c1cc[nH]c(=O)[nH]1, O···H:

1.58: -13
1.78: -30
1.98: -33
2.18: -31
2.38: -27
2.68: -21
2.98: -16
3.48: -10
3.98: -7
4.98: -3
5.98: -2
7.98: -1

C[P@@H]C(C)(C)C and acetylene, C#C, P···H:

2.49: -7
2.69: -11
2.89: -12
3.09: -12
3.29: -10
3.59: -8
3.89: -6
4.39: -4
4.89: -3
5.89: -1
6.89: -1
8.89: 0

COC(=O)[P@@H]C and pyrrole, c1cc[nH]c1, O···H:

1.58: -12
1.78: -27
1.98: -30
2.18: -28
2.38: -25
2.68: -19
2.98: -15
3.48: -9
3.98: -6
4.98: -3
5.98: -1
7.98: -1